# Dissociation curves of C=C[C@@H](F)Cl and O, C···O, computed (gas phase, molecules kept rigid in the shapes that they have in contact, zero with the same shapes far apart, ±0.4 kJ/mol)

distance (Å)	interaction energy (kJ/mol)
2.67	-6
2.87	-16
3.07	-18
3.27	-17
3.47	-15
3.77	-12
4.07	-9
4.57	-6
5.07	-4
6.07	-2
7.07	-1
9.07	0